A distorted molecule, calculated positions (Å) and forces (eV/Å, ±0.009). Atoms in the order of the SMILES, hydrogens last

C[Si](C)(C)C/C=C/CN

Energy above the relaxed shape: 0.349 eV

26
positions, forces
C 1.876 -0.113 1.849 0.002 -0.023 0.029
Si 0.179 -0.818 1.506 0.027 -0.006 -0.015
C 0.318 -2.262 0.332 -0.001 -0.009 0.017
C -0.618 -1.361 3.106 -0.020 0.019 0.000
C -0.895 0.513 0.711 -0.062 -0.045 -0.146
C -0.276 1.073 -0.528 1.506 1.150 2.525
C -0.567 0.846 -1.759 -4.649 -3.490 -2.409
C 0.022 1.317 -2.998 1.093 0.860 -0.555
N -0.950 2.025 -3.833 -0.078 -0.067 0.109
H 2.521 -0.860 2.316 -0.015 0.014 -0.007
H 1.819 0.744 2.522 0.003 0.001 -0.007
H 2.360 0.214 0.928 0.006 0.004 -0.011
H 0.974 -3.036 0.735 -0.006 0.008 -0.003
H -0.658 -2.715 0.148 -0.003 0.000 -0.002
H 0.722 -1.943 -0.628 0.007 0.001 -0.013
H -0.719 -0.525 3.799 0.004 -0.010 -0.002
H -0.026 -2.134 3.600 0.009 0.001 -0.004
H -1.614 -1.769 2.930 -0.003 0.000 0.000
H -1.872 0.080 0.483 -0.018 -0.013 -0.021
H -1.057 1.305 1.448 0.012 0.012 -0.033
H 0.578 1.732 -0.393 0.122 0.102 0.362
H -1.510 0.139 -1.947 1.883 1.397 0.356
H 0.415 0.490 -3.593 -0.053 -0.046 0.099
H 0.877 1.932 -2.692 0.220 0.161 -0.308
H -0.514 2.354 -4.684 0.020 -0.032 0.037
H -1.294 2.840 -3.342 -0.007 0.008 0.006